## Enthalpies of homolysis of FCC1(S)CCC1 (computed, isolated molecules, 298.15 K, machine-learned potential, ±0.019 eV)

| bond | radicals formed | enthalpy of homolysis (eV) |
| --- | --- | --- |
| C-S | FC[C]1CCC1 + [SH] | 3.300 |
| S-H | FCC1([S])CCC1 + [H] | 3.772 |
| C-C | [CH2]F + S[C]1CCC1 | 3.816 |
| C-H | F[CH]C1(S)CCC1 + [H] | 4.304 |
| C-H | FCC1(S)C[CH]C1 + [H] | 4.359 |
| C-H | FCC1(S)[CH]CC1 + [H] | 4.366 |
| C-F | [F] + [CH2]C1(S)CCC1 | 4.891 |